Electron affinities of radicals, calculated (gas phase, 298.15 K, ±2 kJ/mol):

radical: anion; electron affinity (kJ/mol)
C1=C[N]C(c2cccs2)=C1: c1c[n-]c(-c2cccs2)c1; 217